Computed conformers (gas phase, atoms numbered as in the SMILES, hydrogens last, machine-learned potential, ±0.1 kcal/mol)

CC/C=C\[C@H]1C[C@H]1c1ccc(F)cc1:

conformer,shape,relative energy (kcal/mol)
1,C1-C2-C3-C4 115°; C3-C4-C5-C6 151°; C6-C7-C8-C9 -36°,0.00
2,C1-C2-C3-C4 -120°; C3-C4-C5-C6 148°; C6-C7-C8-C9 142°,0.02
3,C1-C2-C3-C4 131°; C3-C4-C5-C6 -162°; C6-C7-C8-C9 168°,0.88

CC/C=C\[C@H]1C[C@@H]1c1ccc(F)cc1:

conformer,shape,relative energy (kcal/mol)
1,C1-C2-C3-C4 121°; C3-C4-C5-C6 147°; C6-C7-C8-C9 -30°,0.00
2,C1-C2-C3-C4 -118°; C3-C4-C5-C6 147°; C6-C7-C8-C9 -128°,0.68
3,C1-C2-C3-C4 116°; C3-C4-C5-C6 -131°; C6-C7-C8-C9 -30°,0.81
4,C1-C2-C3-C4 -117°; C3-C4-C5-C6 -141°; C6-C7-C8-C9 149°,1.19
5,C1-C2-C3-C4 -123°; C3-C4-C5-C6 62°; C6-C7-C8-C9 -33°,1.67

O=C(O[C@H]1CNCCC[C@H]2CC[C@H]21)c1nnnc2nccc(O)c12:

conformer,shape,relative energy (kcal/mol)
1,O1-C2-O3-C4 8°; C2-O3-C4-C5 80°; O1-C2-C14-N15 -148°; C21-C22-O23-H43 172°; hydrogen bond O23-H···O1 1.62 Å,0.00
2,O1-C2-O3-C4 0°; C2-O3-C4-C5 150°; O1-C2-C14-N15 -151°; C21-C22-O23-H43 172°; hydrogen bond O23-H···O1 1.60 Å,1.79
3,O1-C2-O3-C4 3°; C2-O3-C4-C5 89°; O1-C2-C14-N15 -146°; C21-C22-O23-H43 171°; hydrogen bond O23-H···O1 1.62 Å,2.02
4,O1-C2-O3-C4 -3°; C2-O3-C4-C5 87°; O1-C2-C14-N15 146°; C21-C22-O23-H43 -171°; hydrogen bond O23-H···O1 1.62 Å,2.43
5,O1-C2-O3-C4 0°; C2-O3-C4-C5 148°; O1-C2-C14-N15 -149°; C21-C22-O23-H43 172°; hydrogen bond O23-H···O1 1.60 Å,3.65

O=C(O[C@H]1CNCCC[C@H]2CC[C@@H]21)c1nnnc2nccc(O)c12:

conformer,shape,relative energy (kcal/mol)
1,O1-C2-O3-C4 2°; C2-O3-C4-C5 86°; O1-C2-C14-N15 -144°; C21-C22-O23-H43 171°; hydrogen bond O23-H···O1 1.62 Å,0.00
2,O1-C2-O3-C4 -3°; C2-O3-C4-C5 156°; O1-C2-C14-N15 150°; C21-C22-O23-H43 -173°; hydrogen bond O23-H···O1 1.60 Å,0.95
3,O1-C2-O3-C4 2°; C2-O3-C4-C5 82°; O1-C2-C14-N15 -147°; C21-C22-O23-H43 171°; hydrogen bond O23-H···O1 1.61 Å,0.97
4,O1-C2-O3-C4 4°; C2-O3-C4-C5 -66°; O1-C2-C14-N15 -143°; C21-C22-O23-H43 171°; hydrogen bond O23-H···O1 1.62 Å,2.40
5,O1-C2-O3-C4 5°; C2-O3-C4-C5 -74°; O1-C2-C14-N15 -144°; C21-C22-O23-H43 171°; hydrogen bond O23-H···O1 1.62 Å,4.37

O=C(O[C@H]1CNCCC[C@@H]2CC[C@H]21)c1nnnc2nccc(O)c12:

conformer,shape,relative energy (kcal/mol)
1,O1-C2-O3-C4 -4°; C2-O3-C4-C5 82°; O1-C2-C14-N15 149°; C21-C22-O23-H43 -172°; hydrogen bond O23-H···O1 1.60 Å,0.00
2,O1-C2-O3-C4 7°; C2-O3-C4-C5 83°; O1-C2-C14-N15 -147°; C21-C22-O23-H43 171°; hydrogen bond O23-H···O1 1.62 Å,0.51
3,O1-C2-O3-C4 -2°; C2-O3-C4-C5 91°; O1-C2-C14-N15 151°; C21-C22-O23-H43 -173°; hydrogen bond O23-H···O1 1.60 Å,0.85
4,O1-C2-O3-C4 2°; C2-O3-C4-C5 134°; O1-C2-C14-N15 -146°; C21-C22-O23-H43 171°; hydrogen bond O23-H···O1 1.61 Å,1.05
5,O1-C2-O3-C4 7°; C2-O3-C4-C5 80°; O1-C2-C14-N15 -152°; C21-C22-O23-H43 172°; hydrogen bond O23-H···O1 1.60 Å,1.25

CC[C@H](C)P(C)C:

conformer,shape,relative energy (kcal/mol)
1,C1-C2-C3-C4 -62°; C2-C3-P5-C6 -169°,0.00
2,C1-C2-C3-C4 59°; C2-C3-P5-C6 -168°,0.40
3,C1-C2-C3-C4 -60°; C2-C3-P5-C6 82°,0.86
4,C1-C2-C3-C4 -179°; C2-C3-P5-C6 171°,0.97
5,C1-C2-C3-C4 -170°; C2-C3-P5-C6 -75°,3.06